Calculated conformers of C=C[C@H](O)CC=O (isolated molecules, atoms numbered as in the SMILES, hydrogens last, machine-learned potential, ±0.1 kcal/mol):

conformer	shape	relative energy (kcal/mol)
1	C1-C2-C3-O4 2°; C2-C3-O4-H12 173°; C2-C3-C5-C6 -178°; C3-C5-C6-O7 -4°; hydrogen bond O4-H···O7 2.13 Å	0.00
2	C1-C2-C3-O4 132°; C2-C3-O4-H12 169°; C2-C3-C5-C6 -180°; C3-C5-C6-O7 -3°; hydrogen bond O4-H···O7 2.13 Å	0.98
3	C1-C2-C3-O4 -2°; C2-C3-O4-H12 -69°; C2-C3-C5-C6 70°; C3-C5-C6-O7 15°; hydrogen bond O4-H···O7 2.04 Å	1.38
4	C1-C2-C3-O4 -123°; C2-C3-O4-H12 -63°; C2-C3-C5-C6 66°; C3-C5-C6-O7 8°; hydrogen bond O4-H···O7 2.14 Å	1.41
5	C1-C2-C3-O4 -128°; C2-C3-O4-H12 54°; C2-C3-C5-C6 -76°; C3-C5-C6-O7 -10°	2.08